Calculated geometry and vibrations (gas phase, Å, at the energy minimum):

**C#CCC(=O)Nc1cnc2c(n1)[C@H]1OCC[C@@H](P(C)C)[C@@H]1N2, C15H19N4O2P**

Vibrational wavenumbers, cm⁻¹: 22, 29, 48, 61, 62, 84, 91, 110, 137, 150, 174, 193, 209, 217, 232, 240, 267, 298, 305, 311, 321, 357, 368, 407, 415, 442, 482, 498, 519, 546, 564, 570, 597, 628, 651, 653, 674, 676, 690, 702, 726, 766, 779, 799, 829, 840, 859, 871, 891, 917, 933, 945, 949, 950, 968, 977, 999, 1022, 1058, 1072, 1088, 1118, 1141, 1150, 1188, 1191, 1218, 1222, 1234, 1249, 1261, 1289, 1302, 1313, 1316, 1318, 1330, 1336, 1359, 1368, 1386, 1410, 1425, 1428, 1452, 1458, 1464, 1466, 1467, 1478, 1482, 1487, 1506, 1580, 1634, 1645, 1751, 2179, 2926, 2976, 2992, 3005, 3023, 3029, 3034, 3069, 3093, 3112, 3112, 3114, 3119, 3132, 3138, 3254, 3461, 3559, 3579
Zero-point energy: 865 kJ/mol
Entropy at 298.15 K (vibrations below 60 cm^-1 counted as 60): 632.8 J/(mol K)
Rotational constants (GHz): 0.685, 0.108, 0.094

41
C#CCC(=O)Nc1cnc2c(n1)[C@H]1OCC[C@@H](P(C)C)[C@@H]1N2
C 1.0770 6.3205 2.5086
C 1.2365 6.4565 1.3219
C 1.4150 6.5584 -0.1210
C 1.2197 5.2680 -0.9168
O 1.3218 5.2870 -2.1280
N 0.9421 4.1645 -0.1781
C 0.7225 2.8582 -0.6324
C 0.7316 2.4764 -1.9738
N 0.5008 1.2034 -2.3485
C 0.2707 0.3666 -1.3604
C 0.2557 0.7578 -0.0103
N 0.4938 1.9907 0.3703
C 0.0468 -0.4879 0.7925
O -0.6987 -0.4155 1.9713
C -0.7461 -1.7220 2.5411
C -1.3334 -2.7753 1.6008
C -0.6243 -2.8173 0.2338
P -1.4716 -3.9664 -0.9500
C -1.4486 -5.5187 0.0331
C -0.0617 -4.3508 -2.0658
C -0.6485 -1.3784 -0.2437
N 0.0336 -1.0042 -1.4919
H 0.9387 6.2176 3.5564
H 2.4178 6.9142 -0.3562
H 0.7197 7.2845 -0.5410
H 0.8812 4.2687 0.8240
H 0.9200 3.2016 -2.7468
H 1.0408 -0.9160 1.0074
H -1.3518 -1.6344 3.4397
H 0.2698 -2.0162 2.8325
H -1.2624 -3.7434 2.0982
H -2.3949 -2.5641 1.4456
H 0.4161 -3.1388 0.3643
H -1.6672 -6.3492 -0.6376
H -2.2190 -5.5008 0.8013
H -0.4765 -5.6924 0.4987
H 0.2305 -3.4715 -2.6359
H -0.3694 -5.1245 -2.7685
H 0.8063 -4.7043 -1.5069
H -1.6963 -1.0483 -0.2784
H -0.4382 -1.2541 -2.3497

**C#CCC(=O)c1c(NC(=O)[C@H]2CO2)ccc(C)c1C(=O)O, C15H13NO5**

Vibrational wavenumbers, cm⁻¹: 28, 29, 45, 56, 63, 77, 90, 115, 137, 151, 186, 192, 203, 215, 233, 279, 293, 310, 317, 340, 370, 379, 406, 456, 475, 501, 522, 540, 570, 594, 615, 634, 650, 661, 670, 688, 727, 749, 760, 791, 812, 850, 865, 872, 904, 924, 940, 972, 988, 994, 1038, 1048, 1065, 1099, 1113, 1160, 1169, 1173, 1214, 1230, 1242, 1254, 1268, 1287, 1309, 1315, 1322, 1385, 1402, 1426, 1442, 1458, 1492, 1497, 1510, 1527, 1564, 1622, 1642, 1741, 1759, 1774, 2181, 3056, 3057, 3116, 3117, 3132, 3137, 3182, 3185, 3219, 3248, 3461, 3540, 3764
Zero-point energy: 671 kJ/mol
Entropy at 298.15 K (vibrations below 60 cm^-1 counted as 60): 608.8 J/(mol K)
Rotational constants (GHz): 0.534, 0.227, 0.185

34
C#CCC(=O)c1c(NC(=O)[C@H]2CO2)ccc(C)c1C(=O)O
C -2.1185 -1.0539 2.6156
C -0.9752 -1.3355 2.3615
C 0.4091 -1.6629 2.0468
C 0.9133 -1.2698 0.6562
O 2.0936 -1.4127 0.4197
C 0.0208 -0.5453 -0.3112
C 0.4157 0.7375 -0.7131
N 1.6589 1.2385 -0.2983
C 2.0218 2.5472 -0.2122
O 1.3323 3.5091 -0.4921
C 3.4132 2.7400 0.3199
C 3.7538 2.2506 1.6591
O 4.2117 1.5721 0.4895
C -0.4345 1.4852 -1.5289
C -1.6279 0.9382 -1.9621
C -2.0348 -0.3524 -1.6209
C -3.3233 -0.8683 -2.2032
C -1.1901 -1.0868 -0.7779
C -1.4521 -2.4939 -0.3831
O -0.5800 -3.2574 -0.0381
O -2.7397 -2.8672 -0.4286
H -3.1265 -0.8051 2.8375
H 1.0770 -1.1569 2.7463
H 0.5858 -2.7319 2.1525
H 2.3803 0.5631 -0.0813
H 3.9192 3.6108 -0.0742
H 4.5232 2.7576 2.2249
H 3.0007 1.7202 2.2281
H -0.1468 2.4818 -1.8185
H -2.2612 1.5250 -2.6137
H -4.0826 -1.0002 -1.4356
H -3.1906 -1.8311 -2.6909
H -3.6938 -0.1583 -2.9390
H -2.7528 -3.7874 -0.1350

**C#CCC(=O)c1ccncc1S(N)(=O)=O, C9H8N2O3S**

Vibrational wavenumbers, cm⁻¹: 17, 71, 89, 96, 132, 143, 153, 211, 260, 264, 317, 325, 334, 368, 414, 444, 449, 481, 532, 558, 591, 608, 649, 664, 670, 696, 740, 776, 792, 855, 896, 944, 966, 982, 1007, 1055, 1071, 1112, 1140, 1187, 1208, 1218, 1247, 1296, 1312, 1321, 1418, 1436, 1461, 1508, 1588, 1602, 1626, 1756, 2180, 3053, 3120, 3183, 3201, 3222, 3461, 3498, 3632
Zero-point energy: 428 kJ/mol
Entropy at 298.15 K (vibrations below 60 cm^-1 counted as 60): 490.5 J/(mol K)
Rotational constants (GHz): 0.798, 0.499, 0.360

23
C#CCC(=O)c1ccncc1S(N)(=O)=O
C 3.6252 1.5251 0.5297
C 2.4512 1.7850 0.4590
C 1.0329 2.1175 0.3615
C 0.2622 1.1981 -0.5656
O -0.3361 1.6217 -1.5292
C 0.2225 -0.2736 -0.2480
C 1.3256 -1.0865 -0.4687
C 1.2102 -2.4521 -0.2223
N 0.1036 -3.0387 0.2324
C -0.9549 -2.2541 0.4496
C -0.9452 -0.8839 0.2166
S -2.3935 0.0737 0.5566
N -3.0432 0.4793 -0.8752
O -1.9232 1.2836 1.1504
O -3.3269 -0.7809 1.2061
H 4.6612 1.3040 0.6015
H 0.8990 3.1330 -0.0062
H 0.5605 2.0394 1.3435
H 2.2559 -0.6722 -0.8260
H 2.0563 -3.1040 -0.3955
H -1.8499 -2.7231 0.8345
H -2.4080 1.0078 -1.4626
H -3.4855 -0.2989 -1.3422

**C#CCC(C)(C)[C@H](C)OCCc1nnn[nH]1, C11H18N4O**

Vibrational wavenumbers, cm⁻¹: 25, 49, 64, 88, 113, 131, 132, 156, 184, 228, 245, 257, 274, 288, 314, 334, 346, 352, 366, 370, 401, 458, 506, 564, 579, 635, 656, 666, 710, 756, 763, 804, 840, 875, 899, 946, 959, 965, 996, 1006, 1009, 1020, 1068, 1071, 1083, 1091, 1104, 1116, 1123, 1168, 1203, 1211, 1237, 1247, 1268, 1285, 1334, 1345, 1347, 1373, 1382, 1403, 1405, 1413, 1425, 1432, 1468, 1473, 1477, 1492, 1493, 1503, 1511, 1518, 1524, 1526, 1602, 2167, 2958, 3000, 3032, 3034, 3039, 3050, 3055, 3071, 3075, 3107, 3111, 3124, 3129, 3130, 3132, 3142, 3456, 3508
Zero-point energy: 756 kJ/mol
Entropy at 298.15 K (vibrations below 60 cm^-1 counted as 60): 538.5 J/(mol K)
Rotational constants (GHz): 0.845, 0.362, 0.308

34
C#CCC(C)(C)[C@H](C)OCCc1nnn[nH]1
C 2.8674 0.6486 1.1225
C 1.7836 0.2013 1.4087
C 0.4899 -0.3429 1.8175
C -0.0837 -1.4766 0.9328
C -1.0707 -2.2511 1.8078
C 1.0354 -2.4067 0.4732
C -0.8513 -0.8696 -0.2542
C -1.3170 -1.8963 -1.2757
O -0.0128 0.1092 -0.8599
C -0.6425 0.8371 -1.8964
C 0.1410 2.1189 -2.1179
C 0.0220 3.0501 -0.9670
N -0.7321 4.1280 -0.9117
N -0.5624 4.6377 0.3373
N 0.2564 3.9143 1.0235
N 0.6343 2.9105 0.2154
H 3.8257 1.0309 0.8703
H -0.2370 0.4704 1.8877
H 0.6166 -0.7348 2.8290
H -0.5436 -2.7051 2.6469
H -1.5584 -3.0518 1.2551
H -1.8432 -1.5932 2.2096
H 0.6282 -3.3116 0.0240
H 1.6821 -1.9145 -0.2509
H 1.6471 -2.7037 1.3258
H -1.7297 -0.3495 0.1563
H -1.9742 -1.4390 -2.0128
H -1.8754 -2.6990 -0.7994
H -0.4629 -2.3256 -1.7975
H -0.6601 0.2570 -2.8223
H -1.6756 1.0758 -1.6192
H 1.1863 1.8673 -2.2976
H -0.2450 2.6320 -2.9965
H 1.2617 2.1821 0.5358

**C#CCC(C)(C)[C@H](OCC)[C@H]1N[C@@]1(O)Br, C11H18BrNO2**

Vibrational wavenumbers, cm⁻¹: 34, 44, 56, 85, 100, 106, 116, 141, 196, 229, 242, 248, 264, 279, 295, 313, 322, 346, 353, 357, 374, 385, 419, 441, 472, 519, 547, 580, 598, 639, 651, 799, 809, 839, 885, 904, 912, 924, 956, 973, 990, 1006, 1025, 1043, 1050, 1107, 1127, 1133, 1158, 1196, 1205, 1229, 1248, 1260, 1262, 1302, 1332, 1334, 1352, 1380, 1393, 1403, 1411, 1422, 1427, 1472, 1494, 1495, 1499, 1502, 1507, 1512, 1520, 1527, 2171, 3033, 3035, 3038, 3039, 3043, 3058, 3090, 3102, 3103, 3107, 3117, 3127, 3130, 3133, 3156, 3461, 3514, 3801
Zero-point energy: 726 kJ/mol
Entropy at 298.15 K (vibrations below 60 cm^-1 counted as 60): 559.8 J/(mol K)
Rotational constants (GHz): 0.574, 0.340, 0.324

33
C#CCC(C)(C)[C@H](OCC)[C@H]1N[C@@]1(O)Br
C 0.2479 1.1008 3.2823
C 0.3463 1.5252 2.1577
C 0.4460 2.0153 0.7846
C -0.4312 1.2419 -0.2206
C -0.2949 1.9359 -1.5752
C -1.8886 1.2780 0.2325
C 0.0774 -0.2097 -0.2920
O 1.3755 -0.1961 -0.8633
C 2.2616 -1.1885 -0.3432
C 2.9302 -0.7325 0.9375
C -0.8196 -1.0878 -1.1269
N -0.5647 -2.5625 -1.0666
C -1.8152 -2.0304 -0.6094
O -2.9555 -2.1924 -1.3600
Br -2.1498 -2.2638 1.2781
H 0.1654 0.7354 4.2756
H 1.4853 1.9633 0.4571
H 0.1496 3.0662 0.7644
H 0.7346 1.9113 -1.9259
H -0.6116 2.9760 -1.4863
H -0.9272 1.4677 -2.3295
H -2.2137 2.3146 0.3335
H -2.0201 0.7860 1.1950
H -2.5423 0.7934 -0.4930
H 0.1147 -0.6146 0.7245
H 1.7217 -2.1237 -0.1957
H 3.0048 -1.3470 -1.1237
H 2.1993 -0.5432 1.7226
H 3.4958 0.1828 0.7679
H 3.6170 -1.5015 1.2918
H -1.0699 -0.7003 -2.1075
H -0.6981 -2.9779 -1.9824
H -3.3706 -3.0221 -1.1040